Calculated conformers (isolated molecules, atoms numbered as in the SMILES, hydrogens last, from a machine-learned potential, ±0.4 kJ/mol):

**CP(C)CS(=O)(=O)c1ccc2ccc(Br)nc2c1C(N)=O**

{"conformer": "1", "shape": "C1-P2-C4-S5 -88°; P2-C4-S5-O6 51°; C4-S5-C8-C9 104°; C17-C18-C19-N20 79°; C18-C19-N20-H34 15°", "relative_energy_kj_per_mol": 0.0}
{"conformer": "2", "shape": "C1-P2-C4-S5 169°; P2-C4-S5-O6 51°; C4-S5-C8-C9 103°; C17-C18-C19-N20 70°; C18-C19-N20-H34 -14°", "relative_energy_kj_per_mol": 0.3}
{"conformer": "3", "shape": "C1-P2-C4-S5 70°; P2-C4-S5-O6 -51°; C4-S5-C8-C9 -101°; C17-C18-C19-N20 -68°; C18-C19-N20-H34 172°", "relative_energy_kj_per_mol": 0.6}
{"conformer": "4", "shape": "C1-P2-C4-S5 -166°; P2-C4-S5-O6 -167°; C4-S5-C8-C9 101°; C17-C18-C19-N20 80°; C18-C19-N20-H34 17°", "relative_energy_kj_per_mol": 3.4}
{"conformer": "5", "shape": "C1-P2-C4-S5 -85°; P2-C4-S5-O6 53°; C4-S5-C8-C9 103°; C17-C18-C19-N20 76°; C18-C19-N20-H34 176°", "relative_energy_kj_per_mol": 5.0}

**CP(C)CS[C@@H]1CC[C@@H]1F**

{"conformer": "1", "shape": "C1-P2-C4-S5 176°; P2-C4-S5-C6 69°; C4-S5-C6-C7 173°", "relative_energy_kj_per_mol": 0.0}
{"conformer": "2", "shape": "C1-P2-C4-S5 54°; P2-C4-S5-C6 179°; C4-S5-C6-C7 174°", "relative_energy_kj_per_mol": 2.6}
{"conformer": "3", "shape": "C1-P2-C4-S5 -78°; P2-C4-S5-C6 172°; C4-S5-C6-C7 172°", "relative_energy_kj_per_mol": 5.4}
{"conformer": "4", "shape": "C1-P2-C4-S5 -169°; P2-C4-S5-C6 -60°; C4-S5-C6-C7 -168°", "relative_energy_kj_per_mol": 6.1}
{"conformer": "5", "shape": "C1-P2-C4-S5 47°; P2-C4-S5-C6 177°; C4-S5-C6-C7 -75°", "relative_energy_kj_per_mol": 7.5}

**CP(C)CS[C@@H]1CC[C@H]1F**

{"conformer": "1", "shape": "C1-P2-C4-S5 76°; P2-C4-S5-C6 74°; C4-S5-C6-C7 -178°", "relative_energy_kj_per_mol": 0.0}
{"conformer": "2", "shape": "C1-P2-C4-S5 -50°; P2-C4-S5-C6 -177°; C4-S5-C6-C7 177°", "relative_energy_kj_per_mol": 3.2}
{"conformer": "3", "shape": "C1-P2-C4-S5 173°; P2-C4-S5-C6 71°; C4-S5-C6-C7 -86°", "relative_energy_kj_per_mol": 4.7}
{"conformer": "4", "shape": "C1-P2-C4-S5 79°; P2-C4-S5-C6 -167°; C4-S5-C6-C7 177°", "relative_energy_kj_per_mol": 5.2}
{"conformer": "5", "shape": "C1-P2-C4-S5 178°; P2-C4-S5-C6 -174°; C4-S5-C6-C7 179°", "relative_energy_kj_per_mol": 5.3}

**CP(C)CSc1[nH]cc([Si](C)(C)C)c1O**

{"conformer": "1", "shape": "C1-P2-C4-S5 -178°; P2-C4-S5-C6 -77°; C4-S5-C6-N7 78°; C8-C9-Si10-C11 120°; C9-C14-O15-H35 179°", "relative_energy_kj_per_mol": 0.0}
{"conformer": "2", "shape": "C1-P2-C4-S5 53°; P2-C4-S5-C6 -176°; C4-S5-C6-N7 88°; C8-C9-Si10-C11 2°; C9-C14-O15-H35 176°", "relative_energy_kj_per_mol": 6.1}
{"conformer": "3", "shape": "C1-P2-C4-S5 -178°; P2-C4-S5-C6 171°; C4-S5-C6-N7 88°; C8-C9-Si10-C11 -2°; C9-C14-O15-H35 175°", "relative_energy_kj_per_mol": 8.0}
{"conformer": "4", "shape": "C1-P2-C4-S5 -174°; P2-C4-S5-C6 -175°; C4-S5-C6-N7 -89°; C8-C9-Si10-C11 1°; C9-C14-O15-H35 -175°", "relative_energy_kj_per_mol": 8.6}

**CP(C)CSc1ccccc1**

{"conformer": "1", "shape": "C1-P2-C4-S5 53°; P2-C4-S5-C6 -177°; C4-S5-C6-C7 -2°", "relative_energy_kj_per_mol": 0.0}
{"conformer": "2", "shape": "C1-P2-C4-S5 48°; P2-C4-S5-C6 -87°; C4-S5-C6-C7 -47°", "relative_energy_kj_per_mol": 0.1}
{"conformer": "3", "shape": "C1-P2-C4-S5 -79°; P2-C4-S5-C6 167°; C4-S5-C6-C7 -166°", "relative_energy_kj_per_mol": 2.2}
{"conformer": "4", "shape": "C1-P2-C4-S5 174°; P2-C4-S5-C6 81°; C4-S5-C6-C7 -83°", "relative_energy_kj_per_mol": 2.3}
{"conformer": "5", "shape": "C1-P2-C4-S5 50°; P2-C4-S5-C6 170°; C4-S5-C6-C7 51°", "relative_energy_kj_per_mol": 2.4}

**CP(C)CSc1ccccc1S(C)(=O)=O**

{"conformer": "1", "shape": "C1-P2-C4-S5 47°; P2-C4-S5-C6 168°; C4-S5-C6-C7 96°; C10-C11-S12-C13 115°", "relative_energy_kj_per_mol": 0.0}
{"conformer": "2", "shape": "C1-P2-C4-S5 -179°; P2-C4-S5-C6 172°; C4-S5-C6-C7 96°; C10-C11-S12-C13 115°", "relative_energy_kj_per_mol": 3.0}
{"conformer": "3", "shape": "C1-P2-C4-S5 180°; P2-C4-S5-C6 -173°; C4-S5-C6-C7 96°; C10-C11-S12-C13 116°", "relative_energy_kj_per_mol": 5.8}
{"conformer": "4", "shape": "C1-P2-C4-S5 56°; P2-C4-S5-C6 -132°; C4-S5-C6-C7 100°; C10-C11-S12-C13 113°", "relative_energy_kj_per_mol": 6.8}